Calculated positions (Å), displacements from the relaxed shape (Å), forces (meV/Å, ±9) and work on the way back, half of force times distance (meV), distorted molecules. Atoms in the order of the SMILES, hydrogens last

# O=C1N[C@@H](c2ccc(F)cc2)[C@H]1c1ccncc1

atom x y z dx dy dz Fx Fy Fz work
O1 2.166 -1.828 -2.607 0.086 0.019 0.143 -3794 2875 2569 -48
C2 1.064 -1.327 -2.114 0.017 0.123 0.168 5884 -9655 -5903 1040
N3 -0.093 -2.070 -1.934 -0.018 0.018 -0.100 1991 500 696 48
C4 -0.757 -0.930 -1.526 0.069 -0.046 -0.040 -8564 1669 -194 330
C5 -1.322 -0.783 -0.105 -0.066 -0.019 -0.049 5528 -3630 1948 196
C6 -0.438 -1.399 1.005 0.033 -0.133 0.023 -9869 6263 1744 559
C7 -0.877 -1.055 2.336 -0.026 0.038 0.029 5753 -2934 -2315 164
C8 -1.967 -0.362 2.581 0.058 0.049 0.006 -498 -220 -7128 41
F9 -2.338 -0.423 3.711 0.060 -0.181 -0.142 -3359 913 10140 903
C10 -2.817 0.045 1.613 0.013 -0.051 0.040 -1145 1665 -155 53
C11 -2.424 -0.164 0.291 0.011 -0.075 0.038 -3644 2739 -933 140
C12 0.381 -0.158 -1.971 -0.067 -0.086 -0.019 3028 8929 557 491
C13 1.251 0.723 -0.949 0.097 -0.046 -0.013 -4466 1135 -629 239
C14 2.494 0.330 -0.558 0.071 -0.120 -0.093 -1624 6788 4289 664
C15 3.088 1.245 0.484 0.083 -0.019 -0.018 -1486 227 -951 55
N16 2.438 2.375 0.915 0.019 0.031 -0.106 688 -2212 -581 -3
C17 1.155 2.649 0.458 -0.047 0.003 -0.098 469 924 1731 94
C18 0.440 1.929 -0.442 -0.100 0.024 -0.031 21113 -7790 6396 1248
H19 -0.334 -3.005 -1.879 0.015 0.051 0.000 -205 -2016 221 53
H20 -1.749 -0.737 -2.219 -0.071 -0.026 -0.074 2153 -194 1304 122
H21 0.399 -1.745 0.768 -0.046 0.049 0.012 6897 -3332 -1653 250
H22 -0.345 -1.299 3.289 -0.090 0.175 0.166 -48 -298 -1274 130
H23 -3.718 0.633 1.972 0.024 0.018 0.145 1004 -970 -1028 71
H24 -3.114 0.336 -0.435 -0.061 0.038 0.112 785 -730 210 26
H25 0.345 0.553 -2.887 0.099 0.052 -0.029 -376 -1637 1247 79
H26 2.983 -0.473 -0.820 0.027 -0.065 0.031 2227 -4048 -1636 -136
H27 4.094 0.950 0.931 0.101 -0.084 0.052 -1477 872 -566 126
H28 0.675 3.492 1.025 -0.061 -0.032 0.042 627 -643 -870 27
H29 -0.294 2.150 -0.750 0.153 -0.053 -0.012 -17593 4810 -7234 1430

Sum of the work: 8394 meV. Energy above the relaxed shape: 7797 meV

# CO/C=C\C(=O)CN(C)C

atom x y z dx dy dz Fx Fy Fz work
C1 2.875 -0.512 -0.155 0.000 0.000 0.000 5 0 -2 0
O2 1.628 -0.891 0.406 0.000 0.000 0.000 18 23 20 0
C3 1.026 -1.913 -0.228 0.000 0.000 0.000 -67 -33 7 0
C4 -0.289 -2.173 -0.180 0.000 0.000 0.000 33 21 1 0
C5 -1.349 -1.391 0.476 0.000 0.000 0.000 -22 -8 61 0
O6 -2.466 -1.865 0.594 0.000 0.000 0.000 10 -1 -25 0
C7 -1.052 0.014 0.969 0.000 0.000 0.000 -76 -120 -76 0
N8 -0.688 0.886 -0.137 0.000 0.000 0.000 1057 -35 800 0
C9 0.023 2.077 0.428 0.107 -0.029 0.067 -8020 2649 -5329 646
C10 -1.855 1.192 -0.949 0.000 0.000 0.000 314 423 259 0
H11 3.330 0.187 0.538 0.000 0.000 0.000 9 -1 3 0
H12 2.724 -0.027 -1.119 0.000 0.000 0.000 -1 5 -13 0
H13 3.526 -1.380 -0.277 0.000 0.000 0.000 -2 -3 3 0
H14 1.694 -2.577 -0.768 0.000 0.000 0.000 13 -3 -12 0
H15 -0.625 -3.083 -0.654 0.000 0.000 0.000 -3 -13 -13 0
H16 -0.215 -0.029 1.665 0.000 0.000 0.000 -11 -28 12 0
H17 -1.946 0.366 1.504 0.000 0.000 0.000 2 2 10 0
H18 0.198 2.741 -0.479 0.000 0.000 0.000 394 -709 1209 0
H19 0.811 1.862 0.930 0.000 0.000 0.000 5046 -1557 3185 0
H20 -0.766 2.679 1.009 0.000 0.000 0.000 1259 -635 -123 0
H21 -1.553 1.797 -1.802 0.000 0.000 0.000 -3 16 -27 0
H22 -2.305 0.272 -1.320 0.000 0.000 0.000 71 -11 52 0
H23 -2.621 1.742 -0.382 0.000 0.000 0.000 -29 15 -4 0

Sum of the work: 646 meV. Energy above the relaxed shape: 596 meV

# N#CNC(=O)N[C@@H]1CO1

atom x y z dx dy dz Fx Fy Fz work
N1 -1.681 -0.853 2.842 0.000 0.000 0.000 -93 -59 29 0
C2 -0.710 -0.260 2.617 0.000 0.000 0.000 268 171 5 0
N3 0.393 0.408 2.267 0.000 0.000 0.000 2619 1773 3383 0
C4 0.795 0.626 0.936 0.000 0.000 0.000 195 132 227 0
O5 1.799 1.253 0.707 0.000 0.000 0.000 12 3 -65 0
N6 -0.051 0.106 0.008 0.000 0.000 0.000 -78 -40 32 0
C7 0.307 0.120 -1.361 0.000 0.000 0.000 15 7 -26 0
C8 -0.576 -0.471 -2.352 0.000 0.000 0.000 -29 3 -8 0
O9 0.639 -1.127 -1.952 0.000 0.000 0.000 23 -18 0 0
H10 1.107 0.889 3.112 0.119 0.080 0.141 -2948 -1988 -3581 507
H11 -0.797 -0.503 0.303 0.000 0.000 0.000 6 7 -3 0
H12 0.967 0.939 -1.603 0.000 0.000 0.000 7 7 1 0
H13 -0.587 -0.091 -3.364 0.000 0.000 0.000 2 3 6 0
H14 -1.485 -0.959 -2.019 0.000 0.000 0.000 3 -1 -2 0

Sum of the work: 507 meV. Energy above the relaxed shape: 620 meV

# CC#CCC(=O)OO

atom x y z dx dy dz Fx Fy Fz work
C1 -2.840 -0.574 1.173 0.011 -0.017 0.001 -2570 49 -1281 15
C2 -1.672 -0.017 0.481 0.019 0.010 0.018 -5674 -2745 2916 41
C3 -0.768 0.407 -0.090 -0.037 0.004 0.032 5263 2009 -3248 145
C4 0.441 0.859 -0.763 0.000 -0.064 0.055 -241 2399 -1080 106
C5 1.635 -0.009 -0.584 0.001 -0.020 0.077 663 -2483 -1429 30
O6 1.726 -1.222 -0.810 0.055 -0.045 0.034 -352 1968 948 38
O7 2.717 0.737 -0.360 0.002 0.012 -0.060 139 279 556 15
O8 3.901 -0.068 -0.245 0.035 0.062 -0.048 -743 -1613 -193 58
H9 -3.167 -1.640 0.866 -0.111 -0.062 0.011 1006 1702 394 106
H10 -2.660 -0.532 2.220 0.013 0.030 -0.026 37 -251 878 15
H11 -3.820 0.067 1.001 -0.088 0.019 0.027 2099 -1053 171 100
H12 0.707 1.912 -0.411 0.005 -0.005 0.049 -275 -1362 -334 5
H13 0.305 0.999 -1.903 0.060 0.003 -0.014 54 -488 1710 11
H14 3.485 -1.004 -0.339 0.027 -0.011 0.078 596 1586 -8 1

Sum of the work: 688 meV. Energy above the relaxed shape: 689 meV

# O=C=C(CO)CCCO

atom x y z dx dy dz Fx Fy Fz work
O1 -2.389 -1.790 1.363 -0.072 -0.083 -0.099 5205 2434 -2492 165
C2 -1.353 -1.377 0.810 -0.010 0.073 -0.070 -2800 -2882 235 99
C3 -0.116 -1.161 0.190 0.113 0.003 -0.050 -5110 20 1230 319
C4 0.116 -1.538 -1.270 0.195 0.120 -0.109 -9428 -417 1868 1046
O5 -0.261 -0.546 -2.224 -0.111 -0.009 -0.170 1649 -133 1378 208
C6 0.686 -0.249 1.013 -0.156 0.049 0.137 7838 -2462 -3844 935
C7 0.409 1.098 1.414 0.049 0.020 0.084 -12963 -5388 -675 400
C8 -0.273 1.960 0.258 0.007 0.072 0.047 -2737 -780 1614 0
O9 0.584 2.108 -0.760 0.008 0.084 0.148 1379 -4113 -5669 587
H10 0.906 -2.136 -1.269 0.012 0.009 0.003 3981 -1782 -1326 -14
H11 -1.026 -2.505 -1.489 -0.168 -0.124 -0.084 3254 2067 762 433
H12 0.241 -0.820 -2.975 0.154 0.014 -0.040 282 209 -1295 -49
H13 1.361 -0.868 1.679 0.054 -0.051 -0.036 -1113 937 57 55
H14 1.599 -0.203 0.060 -0.019 -0.041 -0.061 -1634 561 2489 72
H15 1.030 1.698 1.617 -0.184 0.069 -0.109 9679 7004 3592 845
H16 -0.319 0.892 2.406 0.045 -0.081 0.262 1420 1331 -2358 331
H17 -1.183 1.457 -0.106 0.042 0.028 -0.017 -54 106 418 3
H18 -0.584 3.004 0.501 -0.084 0.111 -0.069 282 -858 817 88
H19 0.405 1.149 -1.497 -0.044 -0.087 -0.048 869 4147 3199 276

Sum of the work: 5799 meV. Energy above the relaxed shape: 6658 meV